Bond lengths and angles (computed, gas phase, atoms numbered as in the SMILES, hydrogens last):

**CC(C)(C)[C@@H]1CCC[C@@H]2SCCC[C@H]21**

bond	length (Å)
C1-C2	1.535
C2-C3	1.531
C2-C4	1.536
C2-C5	1.569
C5-C6	1.536
C6-C7	1.520
C7-C8	1.515
C8-C9	1.522
C9-S10	1.814
S10-C11	1.799
C11-C12	1.515
C12-C13	1.526
C13-C14	1.533
C14-C5	1.557
C14-C9	1.540

angle	value (degrees)
C1-C2-C3	110.7
C1-C2-C4	104.7
C1-C2-C5	111.3
C3-C2-C4	106.8
C3-C2-C5	111.9
C4-C2-C5	111.1
C2-C5-C6	111.6
C2-C5-C14	115.9
C6-C5-C14	108.9
C5-C6-C7	112.9
C6-C7-C8	110.7
C7-C8-C9	110.4
C8-C9-S10	105.4
C8-C9-C14	113.1

**CC(C)(C)[C@@H]1CCC[C@H]2SCCC[C@@H]12**

bond	length (Å)
C1-C2	1.530
C2-C3	1.530
C2-C4	1.530
C2-C5	1.549
C5-C6	1.534
C6-C7	1.524
C7-C8	1.537
C8-C9	1.531
C9-S10	1.814
S10-C11	1.807
C11-C12	1.521
C12-C13	1.525
C13-C14	1.530
C14-C5	1.555
C14-C9	1.532

angle	value (degrees)
C1-C2-C3	108.5
C1-C2-C4	107.7
C1-C2-C5	109.9
C3-C2-C4	109.2
C3-C2-C5	112.1
C4-C2-C5	109.3
C2-C5-C6	113.5
C2-C5-C14	112.7
C6-C5-C14	111.7
C5-C6-C7	110.5
C6-C7-C8	111.3
C7-C8-C9	111.5
C8-C9-S10	112.3
C8-C9-C14	112.9

**CC(C)(C)[C@@H]1CCC[C@H]2SCCC[C@H]12**

bond	length (Å)
C1-C2	1.532
C2-C3	1.536
C2-C4	1.533
C2-C5	1.570
C5-C6	1.537
C6-C7	1.522
C7-C8	1.522
C8-C9	1.528
C9-S10	1.818
S10-C11	1.803
C11-C12	1.518
C12-C13	1.524
C13-C14	1.530
C14-C5	1.555
C14-C9	1.536

angle	value (degrees)
C1-C2-C3	107.6
C1-C2-C4	107.3
C1-C2-C5	115.9
C3-C2-C4	105.9
C3-C2-C5	109.6
C4-C2-C5	109.9
C2-C5-C6	115.1
C2-C5-C14	119.5
C6-C5-C14	106.9
C5-C6-C7	113.3
C6-C7-C8	109.9
C7-C8-C9	112.3
C8-C9-S10	105.3
C8-C9-C14	112.3

**CC(C)(C)[C@@H]1CCCC[C@@H]([C@@H](O)Nc2cnsc2S(N)(=O)=O)C1**

bond	length (Å)
C1-C2	1.529
C2-C3	1.530
C2-C4	1.530
C2-C5	1.553
C5-C6	1.538
C6-C7	1.530
C7-C8	1.526
C8-C9	1.528
C9-C10	1.534
C10-C11	1.528
C11-O12	1.412
C11-N13	1.454
N13-C14	1.383
C14:C15	1.433
C15:N16	1.314
N16:S17	1.642
S17:C18	1.714
C18-S19	1.739
S19-N20	1.632
S19=O21	1.421
S19=O22	1.430
C10-C23	1.530
C23-C5	1.535
C18:C14	1.382

angle	value (degrees)
C1-C2-C3	109.1
C1-C2-C4	108.9
C1-C2-C5	111.8
C3-C2-C4	107.3
C3-C2-C5	109.5
C4-C2-C5	110.2
C2-C5-C6	112.9
C2-C5-C23	111.7
C6-C5-C23	112.4
C5-C6-C7	113.1
C6-C7-C8	116.0
C7-C8-C9	115.4
C8-C9-C10	112.3
C9-C10-C11	110.6

**CC(C)(C)[C@@H]1CCCC[C@@H]([C@H](O)Nc2cnsc2S(N)(=O)=O)C1**

bond	length (Å)
C1-C2	1.532
C2-C3	1.532
C2-C4	1.529
C2-C5	1.558
C5-C6	1.537
C6-C7	1.530
C7-C8	1.537
C8-C9	1.529
C9-C10	1.532
C10-C11	1.526
C11-O12	1.414
C11-N13	1.449
N13-C14	1.374
C14:C15	1.434
C15:N16	1.314
N16:S17	1.637
S17:C18	1.715
C18-S19	1.732
S19-N20	1.636
S19=O21	1.435
S19=O22	1.424
C10-C23	1.535
C23-C5	1.533
C18:C14	1.385

angle	value (degrees)
C1-C2-C3	106.5
C1-C2-C4	109.2
C1-C2-C5	109.5
C3-C2-C4	108.7
C3-C2-C5	110.9
C4-C2-C5	111.9
C2-C5-C6	112.1
C2-C5-C23	112.1
C6-C5-C23	112.1
C5-C6-C7	113.9
C6-C7-C8	116.1
C7-C8-C9	116.8
C8-C9-C10	116.8
C9-C10-C11	111.9

**CC(C)(C)[C@@H]1CCCC[C@H]([C@@H](O)Nc2cnsc2S(N)(=O)=O)C1**

bond	length (Å)
C1-C2	1.529
C2-C3	1.532
C2-C4	1.533
C2-C5	1.556
C5-C6	1.536
C6-C7	1.532
C7-C8	1.529
C8-C9	1.527
C9-C10	1.534
C10-C11	1.532
C11-O12	1.413
C11-N13	1.454
N13-C14	1.380
C14:C15	1.433
C15:N16	1.314
N16:S17	1.638
S17:C18	1.714
C18-S19	1.733
S19-N20	1.635
S19=O21	1.424
S19=O22	1.435
C10-C23	1.531
C23-C5	1.532
C18:C14	1.384

angle	value (degrees)
C1-C2-C3	108.9
C1-C2-C4	108.9
C1-C2-C5	112.0
C3-C2-C4	106.8
C3-C2-C5	109.9
C4-C2-C5	110.3
C2-C5-C6	112.8
C2-C5-C23	112.0
C6-C5-C23	112.9
C5-C6-C7	113.4
C6-C7-C8	115.1
C7-C8-C9	115.0
C8-C9-C10	114.6
C9-C10-C11	108.8